**Fish of single atoms of Cl and Na, Na9Cl5, computed**

Start (Å):
Na 5.14 1.24 0.01
Cl 2.73 2.46 -0.04
Na 0.37 3.71 -0.07
Na -1.69 2.35 -0.03
Cl -3.68 0.52 0.03
Na -5.85 -1.12 -0.11
Na -7.57 -2.66 0.06
Na -7.54 0.09 -0.02
Na -7.63 2.69 -0.06
Cl -5.60 1.25 0.04
Na -1.63 -2.36 0.00
Na 0.46 -3.58 0.02
Cl 2.82 -2.39 0.01
Cl 5.17 -1.13 -0.10

Relaxed: Na9Cl5
Energy released: 348 kcal/mol, ±2%

Heated to 2200 K, 1.5 ps at each temperature: Na3Cl3, Na3Cl, NaCl and 2 Na

* * *

**Stick-man of single atoms of Cl and Na, Na10Cl8**

Start (Å):
Na 1.52 2.53 0.07
Na -1.51 2.50 -0.12
Na -2.85 -0.10 0.02
Na -1.50 -2.64 0.01
Cl 1.48 -2.45 0.04
Na 0.01 -5.81 -0.07
Na -0.06 -8.72 0.06
Cl 0.05 -11.62 -0.03
Na -6.68 -0.44 0.06
Cl -4.29 -2.37 -0.07
Cl 3.74 -5.68 0.04
Na 6.71 -5.72 0.05
Na -4.84 -19.29 -0.07
Cl -3.47 -17.06 -0.03
Na -2.08 -14.70 -0.04
Cl 2.08 -14.81 -0.03
Cl 3.48 -17.03 -0.00
Cl 4.76 -19.34 0.04

Relaxed: Na10Cl8
Energy released: 1033 kJ/mol, ±2%

Relaxed positions (Å):
Na (1.00, 0.59, 0.04); Na (-2.38, 0.74, -0.24); Na (-0.79, -2.59, 0.10); Na (-1.40, -6.15, 0.10); Cl (0.79, -4.70, 0.11); Na (2.94, -6.06, 0.01); Na (1.08, -9.98, 0.00); Cl (-1.22, -8.72, 0.04); Na (-4.45, -1.99, -0.14); Cl (-3.00, -4.09, 0.13); Cl (3.28, -8.64, -0.01); Na (5.82, -7.87, -0.17); Na (-1.64, -14.36, 0.01); Cl (-3.81, -13.14, 0.03); Na (-2.35, -11.06, 0.01); Cl (0.05, -12.37, -0.03); Cl (1.11, -15.19, -0.03); Cl (1.51, -17.16, -0.02)

* * *

**Stick-man of single atoms of H, Na and O, Na3H3O12**

Start (Å):
O 0.86 1.37 0.02
O -0.78 1.41 0.07
O -1.50 0.05 -0.00
O -0.78 -1.47 -0.01
O 0.79 -1.39 -0.05
O 0.10 -3.18 0.13
O 0.00 -4.77 -0.11
O -0.07 -6.37 -0.09
Na -3.72 -1.52 -0.07
H -2.28 -2.13 -0.05
O 2.20 -2.83 -0.10
O 3.69 -2.50 0.00
Na -2.68 -10.63 -0.14
O -1.84 -9.45 0.02
H -1.13 -8.14 -0.06
O 1.21 -8.13 -0.02
Na 1.99 -9.40 0.04
H 2.69 -10.57 0.01

Relaxed: Na3H3O10 and O2 (oxygen)
Energy released: 3434 kJ/mol, ±2%

Relaxed positions (Å):
O -1.17 -1.15 1.67
O -2.42 -1.53 1.68
O -2.75 -2.28 0.57
O 1.12 -3.96 0.32
O 3.23 -3.06 0.08
O 2.63 -4.14 -0.05
O -0.27 -6.10 -0.42
O -0.71 -5.33 -1.70
Na -0.57 -2.40 -0.22
H 0.75 -4.84 0.05
O 5.86 -5.03 -0.38
O 6.75 -4.24 -0.16
Na -2.12 -7.08 -1.79
O -2.78 -6.54 0.17
H -2.99 -7.11 0.91
O -1.48 -4.23 -1.33
Na -3.17 -4.38 0.20
H -1.17 -6.23 0.02

Heated to 2200 K, 1.5 ps at each temperature: Na3H2O5, HO and 3 O2 (oxygen)